# Tautomers (computed, gas phase, 298.15 K, machine-learned potential, ±0.6 kcal/mol)

tautomer A: tautomer B, ΔH (A to B) (kcal/mol), ΔG (A to B) (kcal/mol)
- C#CCC(C(O)=NCF)C(F)(F)F: C#CCC(C(=O)NCF)C(F)(F)F, -11.8, -12.1
- C#CCC(=C(O)NCF)C(F)(F)F: C#CCC(C(=O)NCF)C(F)(F)F, -19.2, -19.7
- C=C(O)Nc1ccnc(C(C)C)c1: CC(=O)Nc1ccnc(C(C)C)c1, -23.6, -24.1
- C=C(O)NC1=CC(=C(C)C)NC=C1: CC(=O)Nc1ccnc(C(C)C)c1, -46.9, -46.2
- C=C(O)N=c1cc[nH]c(C(C)C)c1: CC(=O)Nc1ccnc(C(C)C)c1, -34.6, -35.5
- CC(O)=C1C=Nc2cc(CO)ccc21: CC(=O)c1c[nH]c2cc(CO)ccc12, -15.6, -15.8
- C=C(O)C1C=Nc2cc(CO)ccc21: CC(=O)c1c[nH]c2cc(CO)ccc12, -26.6, -27.1
- CC(=O)C1C=Nc2cc(CO)ccc21: CC(=O)c1c[nH]c2cc(CO)ccc12, -15.1, -15.1
- C=C(O)c1c[nH]c2cc(CO)ccc12: CC(=O)c1c[nH]c2cc(CO)ccc12, -13.7, -14.3